## Molecules in contact (computed, isolated molecules, best geometry found, against the relaxed molecules far apart, from a machine-learned potential, ±0.4 kJ/mol)

pair,binding energy (kJ/mol),closest contact
C/C=C(/C)O with acetonitrile (CC#N),22.8,H···N 2.31 Å
hydrogen chloride (Cl) with hydrazine (NN),37.5,H···N 1.70 Å
C#CC(C)C with dimethyl ether (COC),14.3,H···O 2.44 Å